## Computed enthalpies of isomers (isolated molecules, 298.15 K)

### C6H13N3O (±0.5 kcal/mol)

| isomer | ΔH relative to the lowest isomer listed (kcal/mol) |
| --- | --- |
| NCN1CC[C@@H](N)CC1=O | 0.0 |
| NC[C@@H]1CC(=O)N(CN)C1 | 1.3 |
| NCNC(=O)NC1CCC1 | 11.9 |
| NC[C@@H]1CCN(N)C(=O)C1 | 18.4 |
| CN(C)[C@@H]1C(=O)N[C@H]1CN | 29.7 |
| CN(C)[C@@H]1CC(=O)N(N)C1 | 29.8 |

### C9H9NO2 (±0.5 kcal/mol)

| isomer | ΔH relative to the lowest isomer listed (kcal/mol) |
| --- | --- |
| C/C=C/c1cccc([N+](=O)[O-])c1 | 0.0 |
| COOc1cccc(CC#N)c1 | 5.2 |

### C9H12O (±0.2 kcal/mol)

| isomer | ΔH relative to the lowest isomer listed (kcal/mol) |
| --- | --- |
| C=C(C)[C@H]1C=C[C@H](O)C=C1 | 0.0 |
| C=C(C)[C@H]1C=C[C@@H](O)C=C1 | 0.2 |

### C14H16N5O4P (±0.3 kcal/mol)

| isomer | ΔH relative to the lowest isomer listed (kcal/mol) |
| --- | --- |
| COC(=O)c1cccc([C@@H](O)c2nc(C=O)nc([P@](C)CN)n2)n1 | 0.0 |
| COC(=O)c1cccc([C@@H](O)c2nc(C=O)nc([P@@](C)CN)n2)n1 | 0.8 |